**Bond dissociation enthalpies, computed (isolated molecules, 298.15 K, ±1.9 kJ/mol)**

**C1=CC2CCC1C2**

bond	radicals formed	bond dissociation enthalpy (kJ/mol)
C-H	[C]1=CC2CCC1C2 + hydrogen atom, [H]	476.3
C-H	C1=CC2CC[C]1C2 + hydrogen atom, [H]	452.9
C-H	[CH]1C2C=CC1CC2 + hydrogen atom, [H]	438.4
C-H	[CH]1CC2C=CC1C2 + hydrogen atom, [H]	415.2

**C=CC1=CC2CCC1C2**

bond	radicals formed	bond dissociation enthalpy (kJ/mol)
C-C	vinyl radical, [CH]=C + [C]1=CC2CCC1C2	504.7
C-H	C=CC1=[C]C2CCC1C2 + hydrogen atom, [H]	478.1
C-H	[CH]=CC1=CC2CCC1C2 + hydrogen atom, [H]	466.4
C-H	C=CC1=CC2CC[C]1C2 + hydrogen atom, [H]	452.6
C-H	C=CC1=C[C]2CCC1C2 + hydrogen atom, [H]	452.4
C-H	C=CC1=CC2[CH]C1CC2 + hydrogen atom, [H]	438.1
C-H	C=[C]C1=CC2CCC1C2 + hydrogen atom, [H]	418.1
C-H	C=CC1=CC2C[CH]C1C2 + hydrogen atom, [H]	416.1
C-H	C=CC1=CC2[CH]CC1C2 + hydrogen atom, [H]	414.3